# Deprotonation enthalpies, calculated (isolated molecules, 298.15 K, from a machine-learned potential, ±0.02 eV)

## CC(C)(C)c1ccc(CO)cn1

ion formed	atom	deprotonation enthalpy (eV)
CC(C)(C)c1ccc(C[O-])cn1	O	15.833

## C#CCOC(=O)OCC

ion formed	atom	deprotonation enthalpy (eV)
[C-]#CCOC(=O)OCC	C	16.070

## CC(C)C1CC(C(C)(C)C)OC1=O

ion formed	atom	deprotonation enthalpy (eV)
CC(C)[C-]1CC(C(C)(C)C)OC1=O	C	15.908

## COCOC(=O)CCl

ion formed	atom	deprotonation enthalpy (eV)
COCOC(=O)[CH-]Cl	C	15.415

## CCC1CC(F)CCC1=O

ion formed	atom	deprotonation enthalpy (eV)
CC[C-]1CC(F)CCC1=O	C	15.641
CCC1CC(F)C[CH-]C1=O	C	15.688

## C=CCOC(=O)CCl

ion formed	atom	deprotonation enthalpy (eV)
C=CCOC(=O)[CH-]Cl	C	15.584